**Bond lengths and angles, calculated (isolated molecules, atoms numbered as in the SMILES, hydrogens last)**

CC(=O)CC(=O)/C=C/C(C)(C)C

| bond | length (Å) |
| --- | --- |
| C1-C2 | 1.503 |
| C2=O3 | 1.211 |
| C2-C4 | 1.522 |
| C4-C5 | 1.525 |
| C5=O6 | 1.217 |
| C5-C7 | 1.473 |
| C7=C8 | 1.339 |
| C8-C9 | 1.502 |
| C9-C10 | 1.523 |
| C9-C11 | 1.533 |
| C9-C12 | 1.532 |

| angle | value (degrees) |
| --- | --- |
| C1-C2-O3 | 122.8 |
| C1-C2-C4 | 116.0 |
| O3-C2-C4 | 121.2 |
| C2-C4-C5 | 109.9 |
| C4-C5-O6 | 119.9 |
| C4-C5-C7 | 119.4 |
| O6-C5-C7 | 120.7 |
| C5-C7-C8 | 123.8 |
| C7-C8-C9 | 126.7 |
| C8-C9-C10 | 112.8 |
| C8-C9-C11 | 107.6 |
| C8-C9-C12 | 107.9 |
| C10-C9-C11 | 109.8 |
| C10-C9-C12 | 109.7 |

CC(=O)CC(=O)/C=C\C(C)(C)C

| bond | length (Å) |
| --- | --- |
| C1-C2 | 1.503 |
| C2=O3 | 1.210 |
| C2-C4 | 1.523 |
| C4-C5 | 1.525 |
| C5=O6 | 1.216 |
| C5-C7 | 1.477 |
| C7=C8 | 1.345 |
| C8-C9 | 1.514 |
| C9-C10 | 1.531 |
| C9-C11 | 1.533 |
| C9-C12 | 1.531 |

| angle | value (degrees) |
| --- | --- |
| C1-C2-O3 | 123.0 |
| C1-C2-C4 | 116.0 |
| O3-C2-C4 | 121.0 |
| C2-C4-C5 | 108.3 |
| C4-C5-O6 | 120.2 |
| C4-C5-C7 | 114.4 |
| O6-C5-C7 | 125.4 |
| C5-C7-C8 | 129.4 |
| C7-C8-C9 | 132.1 |
| C8-C9-C10 | 111.7 |
| C8-C9-C11 | 110.1 |
| C8-C9-C12 | 107.5 |
| C10-C9-C11 | 110.4 |
| C10-C9-C12 | 108.4 |

CC(=O)CC(=O)/C=C/CO

| bond | length (Å) |
| --- | --- |
| C1-C2 | 1.502 |
| C2=O3 | 1.211 |
| C2-C4 | 1.522 |
| C4-C5 | 1.524 |
| C5=O6 | 1.216 |
| C5-C7 | 1.473 |
| C7=C8 | 1.337 |
| C8-C9 | 1.496 |
| C9-O10 | 1.410 |

| angle | value (degrees) |
| --- | --- |
| C1-C2-O3 | 122.9 |
| C1-C2-C4 | 115.9 |
| O3-C2-C4 | 121.1 |
| C2-C4-C5 | 109.7 |
| C4-C5-O6 | 120.0 |
| C4-C5-C7 | 119.3 |
| O6-C5-C7 | 120.6 |
| C5-C7-C8 | 124.0 |
| C7-C8-C9 | 124.2 |
| C8-C9-O10 | 114.6 |

CC(=O)CC(=O)/C=C\CO

| bond | length (Å) |
| --- | --- |
| C1-C2 | 1.502 |
| C2=O3 | 1.209 |
| C2-C4 | 1.526 |
| C4-C5 | 1.518 |
| C5=O6 | 1.220 |
| C5-C7 | 1.474 |
| C7=C8 | 1.342 |
| C8-C9 | 1.509 |
| C9-O10 | 1.413 |

| angle | value (degrees) |
| --- | --- |
| C1-C2-O3 | 123.3 |
| C1-C2-C4 | 116.0 |
| O3-C2-C4 | 120.7 |
| C2-C4-C5 | 107.7 |
| C4-C5-O6 | 120.3 |
| C4-C5-C7 | 115.9 |
| O6-C5-C7 | 123.8 |
| C5-C7-C8 | 124.0 |
| C7-C8-C9 | 125.6 |
| C8-C9-O10 | 112.5 |

CC(=O)CC(=O)/C=C\Cc1ccccc1

| bond | length (Å) |
| --- | --- |
| C1-C2 | 1.503 |
| C2=O3 | 1.210 |
| C2-C4 | 1.524 |
| C4-C5 | 1.523 |
| C5=O6 | 1.217 |
| C5-C7 | 1.477 |
| C7=C8 | 1.342 |
| C8-C9 | 1.499 |
| C9-C10 | 1.513 |
| C10:C11 | 1.396 |
| C11:C12 | 1.389 |
| C12:C13 | 1.392 |
| C13:C14 | 1.390 |
| C14:C15 | 1.392 |
| C15:C10 | 1.393 |

| angle | value (degrees) |
| --- | --- |
| C1-C2-O3 | 123.1 |
| C1-C2-C4 | 115.9 |
| O3-C2-C4 | 120.9 |
| C2-C4-C5 | 107.8 |
| C4-C5-O6 | 120.3 |
| C4-C5-C7 | 115.2 |
| O6-C5-C7 | 124.4 |
| C5-C7-C8 | 125.6 |
| C7-C8-C9 | 127.8 |
| C8-C9-C10 | 110.1 |
| C9-C10-C11 | 119.9 |
| C9-C10-C15 | 121.0 |
| C11-C10-C15 | 119.0 |
| C10-C11-C12 | 120.4 |

CC(=O)CC(=O)/C=C/S(C)(=O)=O

| bond | length (Å) |
| --- | --- |
| C1-C2 | 1.501 |
| C2=O3 | 1.211 |
| C2-C4 | 1.526 |
| C4-C5 | 1.520 |
| C5=O6 | 1.213 |
| C5-C7 | 1.485 |
| C7=C8 | 1.333 |
| C8-S9 | 1.763 |
| S9-C10 | 1.763 |
| S9=O11 | 1.432 |
| S9=O12 | 1.432 |

| angle | value (degrees) |
| --- | --- |
| C1-C2-O3 | 123.2 |
| C1-C2-C4 | 116.0 |
| O3-C2-C4 | 120.9 |
| C2-C4-C5 | 109.0 |
| C4-C5-O6 | 120.9 |
| C4-C5-C7 | 119.1 |
| O6-C5-C7 | 119.9 |
| C5-C7-C8 | 123.5 |
| C7-C8-S9 | 120.2 |
| C8-S9-C10 | 102.6 |
| C8-S9-O11 | 106.8 |
| C8-S9-O12 | 108.5 |
| C10-S9-O11 | 108.3 |
| C10-S9-O12 | 108.5 |